Heats of reaction (calculated, isolated molecules, 298.15 K, ±2 kJ/mol)

reaction,type,heat of reaction (kJ/mol),Gibbs energy of reaction (kJ/mol)
FCC(F)Cl + ClCl -> FCC(F)(Cl)Cl + Cl,chlorination of a saturated carbon,-108,-105
FCCC(F)CCl + O -> OCC(F)CCF + Cl,exchange of chlorine for hydroxyl,20,23
FCCC(F)F + C -> CCC(F)F + CF,exchange of groups with methane,21,16